## Acidities (calculated, isolated molecules, 298.15 K, ±2 kJ/mol)

### CS(=O)COCOCC(N)=O

{"ion_formed": "CS(=O)COCOCC([NH-])=O", "atom": "N", "deprotonation_enthalpy_kj_per_mol": 1481}
{"ion_formed": "[CH2-]S(=O)COCOCC(N)=O", "atom": "C", "deprotonation_enthalpy_kj_per_mol": 1500}
{"ion_formed": "CS(=O)[CH-]OCOCC(N)=O", "atom": "C", "deprotonation_enthalpy_kj_per_mol": 1504}
{"ion_formed": "CS(=O)COCO[CH-]C(N)=O", "atom": "C", "deprotonation_enthalpy_kj_per_mol": 1511}

### CC(=O)Oc1cc(N)on1

{"ion_formed": "CC(=O)Oc1cc([NH-])on1", "atom": "N", "deprotonation_enthalpy_kj_per_mol": 1440}
{"ion_formed": "[CH2-]C(=O)Oc1cc(N)on1", "atom": "C", "deprotonation_enthalpy_kj_per_mol": 1500}

### N#Cc1cc(Br)[nH]n1

{"ion_formed": "N#Cc1cc(Br)[n-]n1", "atom": "N", "deprotonation_enthalpy_kj_per_mol": 1359}